Enthalpies of homolysis, computed (isolated molecules, 298.15 K, some bonds left out, ±2 kJ/mol):

O=C(O)CCCc1ccc([N+](=O)[O-])cc1

bond: radicals formed; enthalpy of homolysis (kJ/mol)
C-N: O=C(O)CCCc1cc[c]cc1 + O=[N+][O-]; 310.6
C-C: [CH2]CC(=O)O + [CH2]c1ccc([N+](=O)[O-])cc1; 324.5
C-C: [CH2]C(=O)O + [CH2]Cc1ccc([N+](=O)[O-])cc1; 364.3
C-H: O=C(O)CC[CH]c1ccc([N+](=O)[O-])cc1 + [H] (hydrogen atom); 367.0
C-C: O=[C]O + [CH2]CCc1ccc([N+](=O)[O-])cc1; 391.9
C-H: O=C(O)[CH]CCc1ccc([N+](=O)[O-])cc1 + [H] (hydrogen atom); 395.7
C-H: O=C(O)C[CH]Cc1ccc([N+](=O)[O-])cc1 + [H] (hydrogen atom); 416.9
C-C: [CH2]CCC(=O)O + O=[N+]([O-])c1cc[c]cc1; 437.3
C-O: O=[C]CCCc1ccc([N+](=O)[O-])cc1 + [OH] (hydroxyl radical); 459.4
O-H: [O]C(=O)CCCc1ccc([N+](=O)[O-])cc1 + [H] (hydrogen atom); 459.7
C-H: O=C(O)CCCc1[c]cc([N+](=O)[O-])cc1 + [H] (hydrogen atom); 473.6
C-H: O=C(O)CCCc1c[c]c([N+](=O)[O-])cc1 + [H] (hydrogen atom); 482.6

COC1CCC1C(N)=O

C-O: [CH3] (methyl radical) + NC(=O)C1CCC1[O]; 346.3
C-O: C[O] (methoxy radical) + NC(=O)C1[CH]CC1; 380.1
C-C: COC1[CH]CC1 + N[C]=O; 380.2
C-H: COC1CC[C]1C(N)=O + [H] (hydrogen atom); 397.3
C-H: [CH2]OC1CCC1C(N)=O + [H] (hydrogen atom); 405.2
C-H: CO[C]1CCC1C(N)=O + [H] (hydrogen atom); 406.5
C-H: COC1C[CH]C1C(N)=O + [H] (hydrogen atom); 423.4
C-H: COC1[CH]CC1C(N)=O + [H] (hydrogen atom); 427.1
N-H: COC1CCC1C([NH])=O + [H] (hydrogen atom); 472.1

CN(C1OCSC(NCc2nnn[nH]2)C1C(F)(F)F)[Si](C)(C)C

C-N: CN(C1OCS[CH]C1C(F)(F)F)[Si](C)(C)C + [NH]Cc1nnn[nH]1; 322.3
C-N: CN(C1OCSC([NH])C1C(F)(F)F)[Si](C)(C)C + [CH2]c1nnn[nH]1; 324.1
C-N: [CH3] (methyl radical) + C[Si](C)(C)[N]C1OCSC(NCc2nnn[nH]2)C1C(F)(F)F; 357.2
C-H: CN(C1OCSC(N[CH]c2nnn[nH]2)C1C(F)(F)F)[Si](C)(C)C + [H] (hydrogen atom); 360.7
C-H: CN(C1O[CH]SC(NCc2nnn[nH]2)C1C(F)(F)F)[Si](C)(C)C + [H] (hydrogen atom); 383.4
C-H: CN([C]1OCSC(NCc2nnn[nH]2)C1C(F)(F)F)[Si](C)(C)C + [H] (hydrogen atom); 390.8
N-H: CN(C1OCSC([N]Cc2nnn[nH]2)C1C(F)(F)F)[Si](C)(C)C + [H] (hydrogen atom); 391.3
C-Si: CN(C1OCSC(NCc2nnn[nH]2)C1C(F)(F)F)[Si](C)C + [CH3] (methyl radical); 394.2
C-C: CN(C1[CH]C(NCc2nnn[nH]2)SCO1)[Si](C)(C)C + F[C](F)F; 410.6
C-H: [CH2]N(C1OCSC(NCc2nnn[nH]2)C1C(F)(F)F)[Si](C)(C)C + [H] (hydrogen atom); 413.2
C-H: [CH2][Si](C)(C)N(C)C1OCSC(NCc2nnn[nH]2)C1C(F)(F)F + [H] (hydrogen atom); 422.9
N-Si: C[N]C1OCSC(NCc2nnn[nH]2)C1C(F)(F)F + C[Si](C)C; 423.9
C-H: CN(C1OCSC(NCc2nnn[nH]2)[C]1C(F)(F)F)[Si](C)(C)C + [H] (hydrogen atom); 427.1
C-C: [CH2]NC1SCOC(N(C)[Si](C)(C)C)C1C(F)(F)F + [c]1nnn[nH]1; 456.1
N-H: CN(C1OCSC(NCC2=NN=N[N]2)C1C(F)(F)F)[Si](C)(C)C + [H] (hydrogen atom); 460.9
C-F: CN(C1OCSC(NCc2nnn[nH]2)C1[C](F)F)[Si](C)(C)C + [F] (fluorine atom); 523.3

OCn1nccn1

C-O: [OH] (hydroxyl radical) + [CH2]n1nccn1; 377.5
C-H: O[CH]n1nccn1 + [H] (hydrogen atom); 380.9
O-H: [O]Cn1nccn1 + [H] (hydrogen atom); 447.6
C-H: OCn1n[c]cn1 + [H] (hydrogen atom); 500.6

N#Cc1ccc(F)[nH]1

N-H: N#CC1=CC=C(F)[N]1 + [H] (hydrogen atom); 367.1
C-H: N#Cc1[c]cc(F)[nH]1 + [H] (hydrogen atom); 505.0
C-H: N#Cc1c[c]c(F)[nH]1 + [H] (hydrogen atom); 510.4
C-F: N#Cc1cc[c][nH]1 + [F] (fluorine atom); 539.0
C-C: [C]#N + Fc1cc[c][nH]1; 591.7

C=NC(=O)CC(=O)OC

C-C: C=N[C]=O + [CH2]C(=O)OC; 273.2
C-N: C=[N] + COC(=O)C[C]=O; 314.7
C-C: [CH2]C(=O)N=C + CO[C]=O; 364.7
C-O: C=NC(=O)CC([O])=O + [CH3] (methyl radical); 374.3
C-H: C=NC(=O)[CH]C(=O)OC + [H] (hydrogen atom); 404.8
C-H: [CH]=NC(=O)CC(=O)OC + [H] (hydrogen atom); 417.8
C-H: [CH2]OC(=O)CC(=O)N=C + [H] (hydrogen atom); 418.1
C-O: C=NC(=O)C[C]=O + C[O] (methoxy radical); 421.8